Enthalpies of isomers, computed (gas phase, 298.15 K):

**C9H15O3P (±0.6 kcal/mol)**

isomer: ΔH relative to the lowest isomer listed (kcal/mol)
CC(=O)C[C@@H]1COC(=O)[C@H]1P(C)C: 0.0
CC(=O)C[C@@H]1C(=O)OC[C@H]1P(C)C: 1.7
C=C[C@@H](OC(=O)CP(C)C)C(C)=O: 15.4
C=C[C@@H](OC(=O)CC(C)=O)P(C)C: 19.3
CP(C)C[C@@H](O)[C@@H](O)c1ccco1: 26.8
C=C(CO/C=C/CC(=O)O)P(C)C: 33.3
C=C[C@@H](OC/C=C/C(=O)O)P(C)C: 35.3
C=C[C@@H](OC/C=C/P(C)C)C(=O)O: 36.8
C=C(CO/C=C/P(C)C)OC(C)=O: 37.5
C=C(CO/C=C/P(C)C)C(=O)OC: 39.1
C=C(CO/C=C\OC(C)=O)P(C)C: 43.2
C=C[C@@H](OC(=O)CP(C)C)[C@@H]1CO1: 45.4

**C16H22 (±0.7 kcal/mol)**

CC(C)(C)[C@@H]1CCC=C[C@H]1c1ccccc1: 0.0
C[C@@H]1CC[C@@H](c2ccccc2)C[C@H]1C1CC1: 4.5
Cc1ccc(/C=C/[C@@H]2C[C@H]2C(C)(C)C)cc1: 15.7

**C15H21NO (±0.3 kcal/mol)**

COc1ccc([C@@H]2C=CCC[C@H]2N(C)C)cc1: 0.0
COc1ccc([C@@H]2C=CCC[C@@H]2N(C)C)cc1: 1.0